**Computed reaction enthalpies from bond strengths (gas phase, 298.15 K, bond dissociation enthalpies in kcal/mol, machine-learned potential, ±0.6 kcal/mol)**

[N-]=[N+]=NC=Cc1ccc(Cl)cc1 + hydrogen fluoride (F) -> Fc1ccc(Cl)cc1 + C=CN=[N+]=[N-]
Broken: C-C in [N-]=[N+]=NC=Cc1ccc(Cl)cc1 118.7, F-H in hydrogen fluoride (F) 136.3
Formed: C-F in Fc1ccc(Cl)cc1 126.4, C-H in C=CN=[N+]=[N-] 113.0
ΔH = 255.0 - 239.4 = 15.6 kcal/mol